Calculated conformers (gas phase, atoms numbered as in the SMILES, hydrogens last, from a machine-learned potential, ±0.004 eV)

CN(/C=C\F)Cc1ccc([N+](=O)[O-])cc1

conformer: shape | energy above the lowest (eV)
1: C1-N2-C3-C4 167°; C1-N2-C6-C7 -65°; N2-C6-C7-C8 -86°; C9-C10-N11-O12 -178° | 0.000
2: C1-N2-C3-C4 -146°; C1-N2-C6-C7 -65°; N2-C6-C7-C8 -46°; C9-C10-N11-O12 -180° | 0.014
3: C1-N2-C3-C4 -6°; C1-N2-C6-C7 -59°; N2-C6-C7-C8 122°; C9-C10-N11-O12 180° | 0.020
4: C1-N2-C3-C4 140°; C1-N2-C6-C7 152°; N2-C6-C7-C8 158°; C9-C10-N11-O12 -180° | 0.027

CN(/C=C/F)Cc1ccco1

1: C1-N2-C3-C4 -7°; C1-N2-C6-C7 -62°; N2-C6-C7-C8 105° | 0.000
2: C1-N2-C3-C4 6°; C1-N2-C6-C7 67°; N2-C6-C7-C8 22° | 0.026
3: C1-N2-C3-C4 -144°; C1-N2-C6-C7 65°; N2-C6-C7-C8 -85° | 0.058
4: C1-N2-C3-C4 147°; C1-N2-C6-C7 -61°; N2-C6-C7-C8 -89° | 0.065

CN(/C=C\F)Cc1ccco1

1: C1-N2-C3-C4 -160°; C1-N2-C6-C7 68°; N2-C6-C7-C8 92° | 0.000
2: C1-N2-C3-C4 13°; C1-N2-C6-C7 69°; N2-C6-C7-C8 97° | 0.033
3: C1-N2-C3-C4 13°; C1-N2-C6-C7 70°; N2-C6-C7-C8 19° | 0.042
4: C1-N2-C3-C4 161°; C1-N2-C6-C7 -61°; N2-C6-C7-C8 109° | 0.057

CN(/C=C/F)Cc1cccs1

1: C1-N2-C3-C4 -6°; C1-N2-C6-C7 -58°; N2-C6-C7-C8 112° | 0.000
2: C1-N2-C3-C4 5°; C1-N2-C6-C7 62°; N2-C6-C7-C8 74° | 0.011
3: C1-N2-C3-C4 -147°; C1-N2-C6-C7 64°; N2-C6-C7-C8 32° | 0.102

CN(/C=C\F)Cc1cccs1

1: C1-N2-C3-C4 -10°; C1-N2-C6-C7 -60°; N2-C6-C7-C8 112° | 0.000
2: C1-N2-C3-C4 -161°; C1-N2-C6-C7 63°; N2-C6-C7-C8 -98° | 0.001
3: C1-N2-C3-C4 10°; C1-N2-C6-C7 61°; N2-C6-C7-C8 56° | 0.027
4: C1-N2-C3-C4 -18°; C1-N2-C6-C7 166°; N2-C6-C7-C8 -51° | 0.049
5: C1-N2-C3-C4 -149°; C1-N2-C6-C7 -59°; N2-C6-C7-C8 -61° | 0.058

CN(/C=C/N)CBr

1: C1-N2-C3-C4 4°; C3-C4-N5-H13 141°; C1-N2-C6-Br7 69° | 0.000
2: C1-N2-C3-C4 -138°; C3-C4-N5-H13 -142°; C1-N2-C6-Br7 70° | 0.003
3: C1-N2-C3-C4 -133°; C3-C4-N5-H13 147°; C1-N2-C6-Br7 69° | 0.031